**Proton affinities, computed (isolated molecules, 298.15 K, machine-learned potential, ±0.5 kcal/mol)**

Fc1cc(C2CC2)[nH]n1:

ion formed: atom | proton affinity (kcal/mol)
Fc1cc(C2CC2)[nH][nH+]1: N | 213.4

c1nnnc2c1OCC2:

c1n[nH+]nc2c1OCC2: N | 221.2
c1[nH+]nnc2c1OCC2: N | 213.7
c1nn[nH+]c2c1OCC2: N | 211.5
c1nnnc2c1[OH+]CC2: O | 165.6

CN1CCC(C(=O)O)CC1=O:

CN1CCC(C(=O)O)CC1=[OH+]: O | 221.9

COC(=O)CC(=O)OC:

COC(=O)CC(=[OH+])OC: O | 210.0

CC(=O)NCC=COS(=O)(=O)O:

CC(=[OH+])NCC=COS(=O)(=O)O: O | 210.5

C#Cc1c(C=O)cccc1NC(C)=O:

C#Cc1c(C=O)cccc1NC(C)=[OH+]: O | 208.1
C#Cc1c(C=[OH+])cccc1NC(C)=O: O | 205.8

COc1cc(NC(C)=O)on1:

COc1cc(NC(C)=O)o[nH+]1: N | 216.2
COc1cc(NC(C)=[OH+])on1: O | 205.6
C[OH+]c1cc(NC(C)=O)on1: O | 178.4

CCC(Br)C1CO1:

CCC(Br)C1C[OH+]1: O | 191.8

O=CC1CN(O)CCO1:

O=CC1C[NH+](O)CCO1: N | 213.7
ON1CCOC(C=[OH+])C1: O | 197.4
O=CC1CN(O)CC[OH+]1: O | 194.4

CN(C)C1CC(N)OC1=O:

C[NH+](C)C1CC(N)OC1=O: N | 225.6
CN(C)C1CC([NH3+])OC1=O: N | 217.9

N#CCNNc1nnno1:

N#CCNNc1[nH+]nno1: N | 202.4
N#CCNNc1n[nH+]no1: N | 189.4
[NH+]#CCNNc1nnno1: N | 183.3
N#CCNNc1nn[nH+]o1: N | 182.7